A relaxed molecule, computed positions (Å). Atoms in the order of the SMILES, hydrogens last

# Nc1ccc(-c2ccc(Br)o2)cc1

Bonds of each atom but hydrogen, with their lengths:
N1: C2 1.394, H14 1.007, H15 1.006
C2: N1 1.394, C3 1.395, C13 1.397
C3: C2 1.395, C4 1.386, H16 1.082
C4: C3 1.386, C5 1.397, H17 1.081
C5: C4 1.397, C6 1.454, C12 1.397
C6: C5 1.454, C7 1.362, O11 1.371
C7: C6 1.362, C8 1.431, H18 1.076
C8: C7 1.431, C9 1.353, H19 1.075
C9: C8 1.353, Br10 1.851, O11 1.353
Br10: C9 1.851
O11: C6 1.371, C9 1.353
C12: C5 1.397, C13 1.385, H20 1.081
C13: C2 1.397, C12 1.385, H21 1.083

{"atoms": ["N", "C", "C", "C", "C", "C", "C", "C", "C", "Br", "O", "C", "C", "H", "H", "H", "H", "H", "H", "H", "H"],
 "positions": [[-0.704, -2.085, 3.406], [-0.436, -1.382, 2.233], [-0.903, -1.842, 1.002], [-0.687, -1.111, -0.156], [0.004, 0.102, -0.119], [0.241, 0.878, -1.325], [0.857, 2.068, -1.571], [0.768, 2.301, -2.98], [0.103, 1.232, -3.476], [-0.41, 0.786, -5.198], [-0.229, 0.354, -2.502], [0.47, 0.56, 1.116], [0.255, -0.168, 2.274], [-0.054, -1.911, 4.155], [-0.862, -3.07, 3.277], [-1.446, -2.777, 0.952], [-1.057, -1.484, -1.101], [1.319, 2.709, -0.841], [1.141, 3.138, -3.542], [1.01, 1.495, 1.176], [0.619, 0.207, 3.222]]}